**Isomers of C10H14N2, computed (gas phase, 298.15 K, ±0.5 kcal/mol)**

isomer: ΔH relative to the lowest isomer listed (kcal/mol)
CC(C)/C=N/Cc1ccncc1: 0.7
NCC/N=C/Cc1ccccc1: 1.0
Cc1ccc(C/N=C/CN)cc1: 0.0
CN(C)/C=N/Cc1ccccc1: 2.1
NCC/C=N/Cc1ccccc1: 1.1